## Tautomeric equilibria (calculated, isolated molecules, 298.15 K, from a machine-learned potential, ±0.5 kcal/mol)

tautomer A	tautomer B	ΔH (A to B) (kcal/mol)	ΔG (A to B) (kcal/mol)	B at equilibrium (%)
CP(C)(=O)CCCCC(=N)O	CP(C)(=O)CCCCC(N)=O	-10.4	-10.8	>99
CP(C)(=O)CCCC=C(N)O	CP(C)(=O)CCCCC(N)=O	-20.6	-20.5	>99
CC(Cc1cncnn1)S(=O)(=O)N=c1ccc2no[nH]c-2c1	CC(Cc1cncnn1)S(=O)(=O)Nc1ccc2nonc2c1	-26.0	-25.0	>99
C=C(O)OCC(C)CC(=O)OC	COC(=O)CC(C)COC(C)=O	-26.4	-27.1	>99
C=C(O)OCC(C)C=C(O)OC	COC(=O)CC(C)COC(C)=O	-53.5	-53.3	>99
COC(O)=CC(C)COC(C)=O	COC(=O)CC(C)COC(C)=O	-24.8	-24.5	>99
C=C(O)Nc1c[nH]c2cc(CN)ccc12	CC(=O)Nc1c[nH]c2cc(CN)ccc12	-26.1	-26.3	>99
CC(O)=Nc1c[nH]c2cc(CN)ccc12	CC(=O)Nc1c[nH]c2cc(CN)ccc12	-11.4	-12.0	>99